**Conformers, calculated (isolated molecules, atoms numbered as in the SMILES, hydrogens last, ±0.1 kcal/mol)**

**CC(=O)C/C=C\C=C/c1cccs1**

conformer  shape                                                                    ΔE (kcal/mol)
1          C1-C2-C4-C5 -84°; C2-C4-C5-C6 103°; C5-C6-C7-C8 -168°; C7-C8-C9-C10 31°  0.00
2          C1-C2-C4-C5 -83°; C2-C4-C5-C6 102°; C5-C6-C7-C8 -166°; C7-C8-C9-C10 31°  0.00
3          C1-C2-C4-C5 162°; C2-C4-C5-C6 -121°; C5-C6-C7-C8 56°; C7-C8-C9-C10 21°   0.16
4          C1-C2-C4-C5 -81°; C2-C4-C5-C6 107°; C5-C6-C7-C8 172°; C7-C8-C9-C10 -33°  0.22
5          C1-C2-C4-C5 68°; C2-C4-C5-C6 82°; C5-C6-C7-C8 170°; C7-C8-C9-C10 -32°    0.31

**CC(=O)C/C=C\C=C\c1cccs1**

conformer  shape                                                                      ΔE (kcal/mol)
1          C1-C2-C4-C5 81°; C2-C4-C5-C6 -102°; C5-C6-C7-C8 178°; C7-C8-C9-C10 -179°   0.00
2          C1-C2-C4-C5 -69°; C2-C4-C5-C6 -76°; C5-C6-C7-C8 -179°; C7-C8-C9-C10 -178°  0.40
3          C1-C2-C4-C5 -170°; C2-C4-C5-C6 144°; C5-C6-C7-C8 -179°; C7-C8-C9-C10 180°  0.58
4          C1-C2-C4-C5 71°; C2-C4-C5-C6 74°; C5-C6-C7-C8 180°; C7-C8-C9-C10 -9°       1.02

**CC(=O)N/C=C/C=C/B(O)O**

conformer  shape                                                                                          ΔE (kcal/mol)
1          C1-C2-N4-C5 177°; C2-N4-C5-C6 -179°; C5-C6-C7-C8 180°; C7-C8-B9-O10 180°; C8-B9-O10-H20 0°     0.00
2          C1-C2-N4-C5 0°; C2-N4-C5-C6 -179°; C5-C6-C7-C8 180°; C7-C8-B9-O10 0°; C8-B9-O10-H20 -180°      1.00
3          C1-C2-N4-C5 180°; C2-N4-C5-C6 179°; C5-C6-C7-C8 -180°; C7-C8-B9-O10 180°; C8-B9-O10-H20 -180°  2.52
4          C1-C2-N4-C5 -179°; C2-N4-C5-C6 -176°; C5-C6-C7-C8 26°; C7-C8-B9-O10 180°; C8-B9-O10-H20 -180°  5.82

**CC(=O)N/C=C\C=C/B(O)O**

conformer  shape                                                                                             ΔE (kcal/mol)
1          C1-C2-N4-C5 177°; C2-N4-C5-C6 -179°; C5-C6-C7-C8 179°; C7-C8-B9-O10 -1°; C8-B9-O10-H20 -180°      0.00
2          C1-C2-N4-C5 -177°; C2-N4-C5-C6 -177°; C5-C6-C7-C8 -168°; C7-C8-B9-O10 -153°; C8-B9-O10-H20 -178°  0.65
3          C1-C2-N4-C5 -180°; C2-N4-C5-C6 -180°; C5-C6-C7-C8 179°; C7-C8-B9-O10 -179°; C8-B9-O10-H20 180°    2.62
4          C1-C2-N4-C5 0°; C2-N4-C5-C6 -178°; C5-C6-C7-C8 -179°; C7-C8-B9-O10 -1°; C8-B9-O10-H20 180°        3.71

**CC(=O)N/C=C\C=C\B(O)O**

conformer  shape                                                                                        ΔE (kcal/mol)
1          C1-C2-N4-C5 -180°; C2-N4-C5-C6 178°; C5-C6-C7-C8 -179°; C7-C8-B9-O10 0°; C8-B9-O10-H20 180°  0.00
2          C1-C2-N4-C5 -175°; C2-N4-C5-C6 176°; C5-C6-C7-C8 34°; C7-C8-B9-O10 0°; C8-B9-O10-H20 0°      2.36
3          C1-C2-N4-C5 5°; C2-N4-C5-C6 -179°; C5-C6-C7-C8 32°; C7-C8-B9-O10 -179°; C8-B9-O10-H20 -1°    3.66
4          C1-C2-N4-C5 0°; C2-N4-C5-C6 -180°; C5-C6-C7-C8 -180°; C7-C8-B9-O10 1°; C8-B9-O10-H20 -180°   3.98

**CC(=O)N/C=C/C=C\C(=O)O**

conformer  shape                                                                                          ΔE (kcal/mol)
1          C1-C2-N4-C5 -178°; C2-N4-C5-C6 180°; C5-C6-C7-C8 180°; C7-C8-C9-O10 0°; C8-C9-O11-H20 180°     0.00
2          C1-C2-N4-C5 0°; C2-N4-C5-C6 180°; C5-C6-C7-C8 180°; C7-C8-C9-O10 0°; C8-C9-O11-H20 -180°       1.64
3          C1-C2-N4-C5 178°; C2-N4-C5-C6 -180°; C5-C6-C7-C8 180°; C7-C8-C9-O10 -180°; C8-C9-O11-H20 180°  1.93
4          C1-C2-N4-C5 0°; C2-N4-C5-C6 180°; C5-C6-C7-C8 180°; C7-C8-C9-O10 -179°; C8-C9-O11-H20 180°     3.39
5          C1-C2-N4-C5 -1°; C2-N4-C5-C6 0°; C5-C6-C7-C8 180°; C7-C8-C9-O10 0°; C8-C9-O11-H20 180°         4.19